**Computed bond lengths and angles of O/C=C/C=C/c1ccccc1 (isolated molecules, atoms numbered as in the SMILES, hydrogens last)**

bond: length (Å)
O1-C2: 1.357
C2=C3: 1.340
C3-C4: 1.445
C4=C5: 1.345
C5-C6: 1.463
C6:C7: 1.401
C7:C8: 1.387
C8:C9: 1.393
C9:C10: 1.389
C10:C11: 1.390
C11:C6: 1.399
O1-H12: 0.961
C2-H13: 1.081
C3-H14: 1.086
C4-H15: 1.085
C5-H16: 1.086
C7-H17: 1.081
C8-H18: 1.081
C9-H19: 1.081
C10-H20: 1.081
C11-H21: 1.082

angle: value (degrees)
O1-C2-C3: 126.1
C2-C3-C4: 122.4
C3-C4-C5: 123.6
C4-C5-C6: 126.6
C5-C6-C7: 123.2
C5-C6-C11: 118.8
C7-C6-C11: 118.0
C6-C7-C8: 120.8
C7-C8-C9: 120.5
C8-C9-C10: 119.4
C9-C10-C11: 120.1
C10-C11-C6: 121.2